Relaxed molecules, calculated positions (Å). Atoms in the order of the SMILES, hydrogens last

CCP(C)(C)=O

17
CCP(C)(C)=O
C 0.952 0.485 1.954
C -0.296 0.075 1.177
P -0.145 0.441 -0.588
C -1.714 -0.080 -1.301
C 1.057 -0.746 -1.219
O 0.206 1.848 -0.872
H 0.805 0.342 3.022
H 1.181 1.533 1.771
H 1.817 -0.106 1.656
H -1.164 0.638 1.530
H -0.521 -0.985 1.306
H -1.665 0.035 -2.383
H -1.944 -1.117 -1.058
H -2.505 0.565 -0.922
H 1.125 -0.631 -2.300
H 0.774 -1.770 -0.980
H 2.034 -0.528 -0.790

CC(=O)[C@H](O)/C=C\C=O

C4 [C@H]: H13, O5, C6 anticlockwise seen from C2
C6=C7 Z: C4 and C8 on the same side

17
CC(=O)[C@H](O)/C=C\C=O
C -1.785 -0.710 -0.439
C -0.944 -1.021 0.758
O -1.363 -1.607 1.732
C 0.535 -0.604 0.751
O 1.148 -1.046 1.931
C 0.674 0.888 0.666
C 0.938 1.626 -0.422
C 1.150 1.087 -1.775
O 0.818 -0.023 -2.141
H -2.774 -1.136 -0.307
H -1.857 0.370 -0.565
H -1.305 -1.099 -1.335
H 0.989 -1.072 -0.126
H 0.449 -1.496 2.430
H 0.593 1.381 1.627
H 1.076 2.694 -0.312
H 1.657 1.768 -2.477

C=C(C)/C=N/OC(=O)Cc1ccc(OC)cc1

C4=N5 E: C2 and O6 on opposite sides

32
C=C(C)/C=N/OC(=O)Cc1ccc(OC)cc1
C 3.936 2.514 -0.617
C 3.160 1.421 -0.650
C 2.536 0.891 -1.904
C 2.896 0.723 0.602
N 2.175 -0.333 0.596
O 2.055 -0.811 1.917
C 1.230 -1.897 2.043
O 1.074 -2.336 3.147
C 0.556 -2.433 0.806
C -0.587 -1.545 0.370
C -1.579 -1.175 1.269
C -2.644 -0.364 0.879
C -2.721 0.081 -0.437
O -3.714 0.871 -0.926
C -4.731 1.253 -0.021
C -1.732 -0.287 -1.351
C -0.679 -1.087 -0.945
H 4.363 2.868 0.310
H 4.156 3.070 -1.517
H 2.863 -0.132 -2.092
H 2.805 1.510 -2.755
H 1.451 0.865 -1.806
H 3.307 1.109 1.530
H 1.275 -2.531 -0.002
H 0.191 -3.421 1.083
H -1.527 -1.516 2.295
H -3.394 -0.093 1.606
H -4.323 1.838 0.806
H -5.424 1.862 -0.588
H -5.253 0.381 0.377
H -1.809 0.067 -2.368
H 0.091 -1.359 -1.656

N#Cc1cccc(C(F)(F)F)c1

16
N#Cc1cccc(C(F)(F)F)c1
N -2.555 -1.182 -2.963
C -1.760 -0.984 -2.147
C -0.767 -0.743 -1.138
C 0.225 -1.693 -0.901
C 1.186 -1.455 0.074
C 1.156 -0.277 0.808
C 0.160 0.665 0.565
C 0.154 1.926 1.381
F 0.039 1.657 2.687
F 1.296 2.608 1.227
F -0.848 2.739 1.050
C -0.805 0.444 -0.403
H 0.237 -2.606 -1.478
H 1.956 -2.187 0.260
H 1.902 -0.087 1.567
H -1.578 1.174 -0.591